Computed positions (Å), a relaxed molecule. Atoms in the order of the SMILES, hydrogens last

C=CC(C=C)OC/C=C\C1CCC1:

Bonds of each atom but hydrogen, with their lengths:
C1: C2 1.331, H14 1.080, H15 1.080
C2: C1 1.331, C3 1.500, H16 1.083
C3: C2 1.500, C4 1.505, O6 1.416, H17 1.097
C4: C3 1.505, C5 1.331, H18 1.084
C5: C4 1.331, H19 1.083, H20 1.081
O6: C3 1.416, C7 1.423
C7: O6 1.423, C8 1.497, H21 1.091, H22 1.090
C8: C7 1.497, C9 1.336, H23 1.085
C9: C8 1.336, C10 1.488, H24 1.087
C10: C9 1.488, C11 1.553, C13 1.549, H25 1.090
C11: C10 1.553, C12 1.543, H26 1.088, H27 1.090
C12: C11 1.543, C13 1.542, H28 1.087, H29 1.089
C13: C10 1.549, C12 1.542, H30 1.090, H31 1.088

C8=C9 Z: C7 and C10 on the same side

31
C=CC(C=C)OC/C=C\C1CCC1
C 0.086 0.647 4.626
C -0.698 0.257 3.624
C -0.228 -0.015 2.226
C -0.524 -1.441 1.847
C -1.359 -1.788 0.870
O 1.161 0.251 2.156
C 1.668 0.259 0.826
C 1.163 1.429 0.040
C 0.536 1.386 -1.139
C 0.189 0.182 -1.941
C 0.837 0.021 -3.343
C -0.505 -0.550 -3.848
C -1.187 0.145 -2.652
H -0.323 0.816 5.611
H 1.143 0.806 4.474
H -1.757 0.097 3.786
H -0.770 0.644 1.536
H -0.012 -2.194 2.436
H -1.866 -1.035 0.279
H -1.564 -2.824 0.640
H 1.445 -0.686 0.328
H 2.749 0.331 0.945
H 1.343 2.396 0.499
H 0.256 2.332 -1.596
H 0.328 -0.736 -1.370
H 1.730 -0.596 -3.416
H 1.039 0.998 -3.782
H -0.830 -0.281 -4.850
H -0.536 -1.633 -3.743
H -1.506 1.154 -2.913
H -2.005 -0.369 -2.151